Geometry (calculated, isolated molecules, Å, at the energy minimum):

**C=C[C@H](O/C=C/N(C)C)c1ccc([N+](=O)[O-])cc1, C13H16N2O3**

Rotational constants (GHz): 0.511, 0.267, 0.198

34
C=C[C@H](O/C=C/N(C)C)c1ccc([N+](=O)[O-])cc1
C 0.73 -3.53 1.80
C -0.38 -3.10 1.21
C -0.62 -1.71 0.69
O -1.10 -1.87 -0.63
C -1.69 -0.78 -1.22
C -1.86 0.44 -0.68
N -2.56 1.50 -1.26
C -1.86 2.77 -1.13
C -3.04 1.27 -2.60
C 0.61 -0.83 0.76
C 0.85 -0.05 1.88
C 1.99 0.74 1.97
C 2.88 0.72 0.91
N 4.09 1.55 0.99
O 4.86 1.52 0.04
O 4.24 2.24 1.99
C 2.67 -0.05 -0.23
C 1.52 -0.83 -0.29
H 1.58 -2.88 1.96
H 0.80 -4.54 2.16
H -1.22 -3.77 1.06
H -1.41 -1.24 1.30
H -2.04 -1.03 -2.21
H -1.45 0.67 0.30
H -2.53 3.58 -1.41
H -0.96 2.81 -1.76
H -1.56 2.91 -0.10
H -2.23 1.09 -3.31
H -3.71 0.41 -2.61
H -3.60 2.14 -2.93
H 0.14 -0.05 2.70
H 2.19 1.35 2.83
H 3.39 -0.02 -1.03
H 1.32 -1.43 -1.17

**C=C[C@H](O/C=C\N(C)C)c1ccc([N+](=O)[O-])cc1, C13H16N2O3**

Rotational constants (GHz): 0.830, 0.173, 0.154

34
C=C[C@H](O/C=C\N(C)C)c1ccc([N+](=O)[O-])cc1
C 1.46 3.12 0.59
C 1.52 1.83 0.28
C 0.32 0.98 0.00
O 0.37 -0.12 0.90
C -0.80 -0.84 0.95
C -1.28 -1.44 2.05
N -0.79 -1.49 3.35
C 0.14 -0.45 3.76
C -1.81 -1.74 4.35
C 0.31 0.52 -1.44
C -0.32 1.30 -2.41
C -0.29 0.92 -3.75
C 0.37 -0.25 -4.09
N 0.40 -0.66 -5.50
O 0.99 -1.70 -5.77
O -0.17 0.06 -6.31
C 1.01 -1.04 -3.15
C 0.97 -0.65 -1.82
H 2.35 3.70 0.76
H 0.51 3.62 0.68
H 2.48 1.32 0.19
H -0.59 1.57 0.19
H -1.30 -0.99 0.00
H -2.16 -2.04 1.89
H 0.48 -0.68 4.77
H 1.00 -0.42 3.10
H -0.33 0.54 3.77
H -1.33 -2.03 5.28
H -2.43 -0.86 4.54
H -2.45 -2.56 4.02
H -0.83 2.20 -2.13
H -0.78 1.50 -4.52
H 1.51 -1.95 -3.46
H 1.44 -1.26 -1.06

**NN[C@H]1CCCC[C@@H]1C(=O)Nc1cnsn1, C9H15N5OS**

Rotational constants (GHz): 1.201, 0.239, 0.212

31
NN[C@H]1CCCC[C@@H]1C(=O)Nc1cnsn1
N -1.79 0.10 1.59
N -1.38 1.07 0.62
C 0.08 1.14 0.49
C 0.80 1.62 1.75
C 2.30 1.75 1.50
C 2.89 0.44 1.00
C 2.16 -0.06 -0.23
C 0.66 -0.20 0.04
C -0.08 -0.70 -1.19
O 0.24 -0.41 -2.32
N -1.14 -1.51 -0.89
C -2.11 -1.91 -1.79
C -2.02 -1.91 -3.22
N -3.11 -2.38 -3.80
S -4.16 -2.79 -2.63
N -3.26 -2.38 -1.33
H -1.69 0.45 2.54
H -2.77 -0.08 1.43
H -1.72 1.99 0.87
H 0.25 1.86 -0.31
H 0.38 2.57 2.07
H 0.64 0.90 2.56
H 2.81 2.08 2.41
H 2.47 2.53 0.74
H 2.82 -0.31 1.80
H 3.95 0.56 0.78
H 2.56 -1.02 -0.56
H 2.30 0.63 -1.07
H 0.51 -0.92 0.85
H -1.42 -1.52 0.08
H -1.18 -1.57 -3.79

**O=S(=O)(Cc1ccccc1)NCO, C8H11NO3S**

Rotational constants (GHz): 1.189, 0.526, 0.463

24
O=S(=O)(Cc1ccccc1)NCO
O 2.39 -1.86 -1.91
S 1.66 -0.85 -1.22
O 1.95 0.54 -1.42
C -0.07 -1.08 -1.57
C -0.95 -0.24 -0.71
C -1.16 1.11 -1.00
C -1.94 1.90 -0.17
C -2.53 1.34 0.96
C -2.34 0.00 1.26
C -1.55 -0.79 0.43
N 1.78 -1.18 0.38
C 1.85 -0.05 1.30
O 3.07 0.64 1.26
H -0.25 -2.15 -1.44
H -0.16 -0.83 -2.63
H -0.68 1.54 -1.87
H -2.10 2.94 -0.41
H -3.15 1.96 1.61
H -2.80 -0.43 2.14
H -1.39 -1.83 0.67
H 2.48 -1.89 0.53
H 1.74 -0.45 2.31
H 1.01 0.61 1.08
H 3.12 1.07 0.40